Calculated bonds broken and formed (gas phase, 298.15 K, bond dissociation enthalpies in kJ/mol, machine-learned potential, ±2 kJ/mol)

CS(=O)(=O)CCCCC1CC1 + chlorine (ClCl) -> chlorocyclopropane (ClC1CC1) + CS(=O)(=O)CCCCCl: ΔH -89 kJ/mol
  broken: C-C in CS(=O)(=O)CCCCC1CC1 413, Cl-Cl in chlorine (ClCl) 242
  formed: C-Cl in chlorocyclopropane (ClC1CC1) 384, C-Cl in CS(=O)(=O)CCCCCl 360